# Enthalpies of isomers of C8H13N7O5S (computed, isolated molecules, 298.15 K, ±0.3 kcal/mol)

| isomer | relative enthalpy (kcal/mol) |
| --- | --- |
| CC(=O)N[C@@]1(NC(=O)c2conn2)C[C@H](S(N)(=O)=O)NN1 | 0.0 |
| CC(=O)N[C@@]1(NC(=O)c2conn2)C[C@@H](S(N)(=O)=O)NN1 | 0.2 |